A distorted molecule, computed positions (Å) and forces (eV/Å, ±0.009). Atoms in the order of the SMILES, hydrogens last

## C#C[C@@H](/C=C/COC)OC=C

Energy above the relaxed shape: 5.869 eV

Positions:
C1 2.362 -1.151 1.098
C2 1.642 -0.782 0.262
C3 0.706 -0.555 -0.630
C4 -0.346 0.355 -0.245
C5 -0.327 1.092 0.774
C6 -1.236 2.232 1.025
O7 -2.107 2.017 2.293
C8 -2.935 0.821 2.051
O9 1.266 -0.201 -1.940
C10 1.830 -1.101 -2.697
C11 1.957 -2.544 -2.366
H12 2.767 -1.594 1.871
H13 0.281 -1.517 -1.147
H14 -1.001 0.675 -1.006
H15 0.269 0.847 1.298
H16 -0.796 3.034 1.175
H17 -1.872 2.379 0.127
H18 -3.547 0.775 2.916
H19 -3.704 0.970 1.242
H20 -2.557 -0.149 1.963
H21 2.116 -0.569 -3.483
H22 1.626 -3.056 -1.404
H23 2.473 -3.054 -3.191

Forces:
C1 0.694 0.214 0.372
C2 1.780 -0.451 1.229
C3 -4.098 -2.554 -7.146
C4 -0.899 -0.334 -4.764
C5 -12.302 6.901 -7.212
C6 -5.605 -7.344 -0.188
O7 0.884 -1.806 -3.207
C8 -1.937 2.862 0.056
O9 -0.700 3.591 1.397
C10 -0.764 -7.501 4.902
C11 -0.118 4.241 -1.356
H12 2.245 -1.625 3.247
H13 -0.151 0.628 2.356
H14 -0.914 -0.411 -1.212
H15 13.425 -4.392 13.059
H16 4.250 7.325 1.767
H17 -0.105 -0.231 0.634
H18 -0.513 0.051 1.055
H19 1.084 0.156 0.247
H20 1.771 -1.061 -0.429
H21 1.732 0.967 -3.937
H22 0.655 0.999 -1.636
H23 -0.412 -0.225 0.766

Bond to hydrogen, length, relaxed length, force on H away from its neighbour:
C1–H12 0.979 1.063 4.229
C3–H13 1.172 1.096 -1.500
C4–H14 1.054 1.085 1.319
C5–H15 0.831 1.085 19.168
C6–H16 0.927 1.090 8.641
C6–H17 1.110 1.096 -0.483
C8–H18 1.061 1.086 1.154
C8–H19 1.126 1.095 -0.897
C8–H20 1.045 1.093 1.662
C10–H21 0.991 1.080 4.140
C11–H22 1.139 1.078 -2.021
C11–H23 1.099 1.078 -0.664